Geometry, computed (gas phase, Å, at the energy minimum)

30
C8H17N3O2
H -2.14 -2.46 -0.62
O 2.98 1.84 2.79
H -2.09 -0.05 -1.09
C -1.24 -0.18 -1.76
H -0.09 1.08 2.63
C 1.14 1.01 0.95
H 1.49 1.91 0.44
O -1.15 0.31 0.95
H 1.20 1.49 -2.20
C -0.13 0.49 0.29
H -1.36 0.46 -2.64
H 1.88 1.07 5.21
C 1.14 0.46 -1.83
H -3.14 -1.76 -2.79
C -2.13 -1.84 -3.21
H 2.04 0.23 -1.26
H 1.94 0.27 0.86
H -1.99 -2.86 -3.57
N 0.85 1.28 2.33
C 1.83 1.66 3.17
H -0.40 -2.24 -0.38
H -0.98 -3.49 -1.49
C -1.16 -2.48 -1.12
H 1.82 2.81 4.96
C 1.43 1.85 4.61
H 0.35 1.83 4.75
H -2.04 -1.17 -4.06
H 1.10 -0.23 -2.67
N -1.09 -1.55 -2.23
N -0.06 0.25 -1.04

Structure: CC(=O)NCC(=O)N(C)CN(C)C

23
C9H10N2O2
H 2.03 1.32 0.89
C -1.87 1.24 -0.12
H 1.24 0.20 3.93
H 2.50 -2.89 1.41
C -1.21 -0.23 -1.90
N -3.48 0.60 -1.82
O 2.71 -2.23 -0.50
C 2.43 -2.07 0.67
H -1.44 -0.79 -2.80
H -4.21 0.81 -1.15
O 1.34 0.39 2.99
C 0.08 -0.25 -1.39
C 1.82 0.41 0.32
C -0.58 1.21 0.38
H 2.54 0.32 -0.49
C 0.42 0.47 -0.24
H -0.34 1.77 1.28
N 1.77 -0.83 2.49
C -2.20 0.52 -1.27
C 1.99 -0.77 1.22
H -2.63 1.84 0.37
H -3.74 -0.19 -2.39
H 0.84 -0.85 -1.88

Structure: Nc1ccc(C/C(C=O)=N\O)cc1

20
C5H9N3O3
O 1.14 2.12 2.36
H -2.39 -0.16 -1.94
N 0.19 1.46 2.00
C 0.43 0.48 -0.34
H -0.28 -0.52 1.60
C 0.43 0.20 1.22
H -1.80 1.38 -1.31
H -0.79 -2.01 -0.13
H 0.38 1.56 -0.52
C 1.90 0.00 -0.26
N 1.79 -0.18 1.11
C -0.39 -1.65 -1.09
H -1.00 -2.09 -1.88
N -0.44 -0.20 -1.22
O 2.79 -0.18 -1.03
H -2.28 0.10 -0.19
O -0.99 1.73 2.19
C -1.80 0.31 -1.15
H 0.63 -2.00 -1.21
H 2.49 -0.37 1.81

Structure: CN(C)[C@@H]1C(=O)N[C@H]1[N+](=O)[O-]

21
C7H12O2
C -2.63 -1.07 0.56
C -3.53 -1.56 1.20
H 0.71 1.95 -0.25
C 1.02 -0.16 -0.08
C 0.99 1.12 -0.90
H -1.26 -1.16 -1.02
C -0.24 -0.43 0.73
H 2.62 0.58 -2.22
H -1.73 0.47 -0.53
H 1.85 -0.12 0.64
C -1.49 -0.52 -0.16
H -0.84 -1.89 1.82
O -0.01 -1.64 1.41
C 2.33 1.39 -1.56
H 2.31 2.31 -2.14
H 0.19 0.57 2.31
H 0.22 1.05 -1.67
O -0.51 0.61 1.65
H -4.34 -1.98 1.74
H 3.12 1.50 -0.81
H 1.21 -1.02 -0.72

Structure: C#CCC(O)(O)CCC

12
C4H6FN
C 0.77 0.63 -1.16
H 0.88 0.66 -2.23
C 0.03 -0.93 0.78
H 1.59 1.01 -0.57
C -0.16 -0.37 -0.57
H -0.62 0.73 1.89
H -0.06 -0.74 2.87
N -0.55 1.05 -0.65
H -0.67 -0.99 -1.30
F -1.40 1.17 -1.79
C -0.23 -0.27 1.91
H 0.42 -1.94 0.82

Structure: C=C[C@@H]1C[N@@]1F